Bond strengths of COCc1conc1O, calculated (gas phase, 298.15 K, from a machine-learned potential, ±0.5 kcal/mol):

{"bond": "C-O", "radicals_formed": "[CH3] + [O]Cc1conc1O", "bond_dissociation_enthalpy_kcal_per_mol": 84.3}
{"bond": "C-O", "radicals_formed": "C[O] + [CH2]c1conc1O", "bond_dissociation_enthalpy_kcal_per_mol": 74.0}
{"bond": "C-C", "radicals_formed": "[CH2]OC + Oc1[c]con1", "bond_dissociation_enthalpy_kcal_per_mol": 108.3}
{"bond": "C-O", "radicals_formed": "COCc1[c]noc1 + [OH]", "bond_dissociation_enthalpy_kcal_per_mol": 117.5}
{"bond": "C-H", "radicals_formed": "[CH2]OCc1conc1O + [H]", "bond_dissociation_enthalpy_kcal_per_mol": 96.9}
{"bond": "C-H", "radicals_formed": "CO[CH]c1conc1O + [H]", "bond_dissociation_enthalpy_kcal_per_mol": 85.3}
{"bond": "C-H", "radicals_formed": "COCc1[c]onc1O + [H]", "bond_dissociation_enthalpy_kcal_per_mol": 118.1}
{"bond": "O-H", "radicals_formed": "COCc1conc1[O] + [H]", "bond_dissociation_enthalpy_kcal_per_mol": 91.9}